Computed geometry and vibrations (isolated molecules, Å, at the energy minimum)

C#CCCOC(=O)OCc1ccncc1, C11H11NO3:

26
C#CCCOC(=O)OCc1ccncc1 C11H11NO3
O -1.822 0.310 0.885
C -0.957 -2.145 0.446
C 0.804 -1.137 1.947
C -0.966 2.683 -1.701
H -2.394 2.234 -0.128
O -1.489 -1.339 -0.620
C 2.122 -0.740 2.143
H 0.058 -0.953 2.706
C 1.457 -1.914 -0.208
H -1.001 -3.160 0.061
H -1.083 3.763 -1.598
H -0.859 2.465 -2.763
C -2.227 2.010 -1.178
H 2.416 -0.263 3.069
C -1.801 -0.095 -0.246
N 3.087 -0.894 1.232
H 2.041 1.446 0.124
C 0.231 2.237 -0.992
H -3.089 2.310 -1.767
C 1.193 1.816 -0.401
C 2.742 -1.477 0.080
O -2.103 0.592 -1.347
H -1.587 -2.052 1.326
H 1.235 -2.365 -1.165
C 0.458 -1.739 0.745
H 3.534 -1.595 -0.648

Harmonic vibrations (cm^-1): 35, 54, 56, 71, 100, 112, 152, 182, 220, 290, 327, 352, 372, 382, 400, 480, 521, 571, 628, 673, 677, 685, 702, 757, 796, 810, 846, 861, 882, 887, 934, 981, 1004, 1009, 1013, 1024, 1046, 1092, 1101, 1111, 1160, 1238, 1251, 1256, 1259, 1287, 1306, 1312, 1370, 1379, 1405, 1425, 1447, 1474, 1498, 1507, 1532, 1615, 1652, 1806, 2178, 3053, 3090, 3091, 3100, 3151, 3158, 3175, 3177, 3197, 3207, 3436
Zero-point energy: 5.541 eV
Entropy at 298.15 K (vibrations below 60 cm^-1 counted as 60): 493.3 J/(mol K)
Rotational constants (GHz): 0.988, 0.471, 0.382

CC(C)(C)CC(O)(O)c1ccc(C#N)cc1, C13H17NO2:

33
CC(C)(C)CC(O)(O)c1ccc(C#N)cc1 C13H17NO2
H -1.633 1.555 0.034
H 2.162 1.502 -2.017
C 0.030 -1.317 0.419
O -0.246 -2.275 -1.764
C -1.657 -1.586 2.125
C -0.675 -1.454 3.109
C 0.135 1.454 -1.229
H -1.485 2.281 -2.421
O 1.763 -1.315 -1.164
H -0.450 2.833 0.320
C 1.636 1.699 -1.081
H 1.980 -1.217 -2.095
H -0.236 3.450 -1.986
C -0.565 1.771 0.095
H 0.074 2.257 -3.251
C -0.411 2.417 -2.287
C 0.365 -1.212 -1.055
C -0.190 0.040 -1.742
C -1.037 -1.522 4.496
H -1.276 -0.074 -1.771
H -0.152 1.209 0.930
H 2.076 1.071 -0.310
N -1.328 -1.579 5.616
H 1.810 2.742 -0.814
H 0.086 -3.094 -1.385
H 0.147 -0.038 -2.782
H 1.414 -1.178 3.515
C -1.300 -1.521 0.789
C 1.007 -1.200 1.404
H -2.687 -1.740 2.414
H 2.037 -1.055 1.118
H -2.053 -1.633 0.022
C 0.659 -1.269 2.747

Harmonic vibrations (cm^-1): 33, 46, 69, 113, 128, 157, 208, 222, 244, 259, 268, 290, 299, 304, 315, 329, 359, 386, 402, 410, 416, 458, 470, 518, 532, 556, 564, 635, 654, 669, 757, 776, 804, 859, 862, 890, 934, 952, 956, 962, 984, 997, 998, 1037, 1042, 1067, 1078, 1110, 1134, 1186, 1202, 1214, 1221, 1241, 1292, 1309, 1319, 1336, 1352, 1379, 1402, 1405, 1424, 1434, 1438, 1478, 1486, 1489, 1492, 1512, 1515, 1524, 1547, 1612, 1661, 2280, 3013, 3024, 3028, 3033, 3074, 3095, 3098, 3102, 3107, 3129, 3132, 3196, 3204, 3211, 3227, 3804, 3824
Zero-point energy: 7.536 eV
Entropy at 298.15 K (vibrations below 60 cm^-1 counted as 60): 523.5 J/(mol K)
Rotational constants (GHz): 0.923, 0.319, 0.287

Cc1ncccc1OC(F)(F)F, C7H6F3NO:

18
Cc1ncccc1OC(F)(F)F C7H6F3NO
H 2.961 0.170 -1.744
H -2.586 -0.716 -0.328
C -0.038 -0.596 2.384
F -0.685 -1.307 3.285
H -2.708 0.866 -1.125
C -2.179 0.293 -0.370
O -0.290 -1.136 1.175
C -0.724 0.261 -0.720
N -0.326 0.900 -1.823
C 1.531 -0.495 -0.275
H 2.225 -1.054 0.335
H -2.337 0.749 0.606
C 1.931 0.179 -1.422
F -0.440 0.672 2.468
H 1.241 1.397 -3.051
C 0.196 -0.431 0.068
F 1.261 -0.612 2.690
C 0.969 0.860 -2.152

Harmonic vibrations (cm^-1): 38, 73, 94, 102, 177, 248, 298, 344, 410, 457, 490, 510, 553, 572, 636, 644, 694, 741, 784, 828, 862, 938, 962, 992, 995, 1067, 1084, 1136, 1197, 1207, 1255, 1270, 1278, 1303, 1311, 1414, 1472, 1492, 1494, 1504, 1622, 1643, 3054, 3120, 3164, 3182, 3210, 3224
Zero-point energy: 3.419 eV
Entropy at 298.15 K (vibrations below 60 cm^-1 counted as 60): 422.9 J/(mol K)
Rotational constants (GHz): 1.815, 0.698, 0.565